Bond dissociation enthalpies of O=C(Nc1ccco1)c1cc(N=Cc2ccccc2)co1 (calculated, gas phase, 298.15 K, ±0.03 eV)

bond: radicals formed, bond dissociation enthalpy (eV)
- C-H: O=C(Nc1[c]cco1)c1cc(N=Cc2ccccc2)co1 + [H], 5.281
- C-H: O=C(Nc1ccco1)c1cc(N=Cc2ccccc2)[c]o1 + [H], 5.239
- C-H: O=C(Nc1cc[c]o1)c1cc(N=Cc2ccccc2)co1 + [H], 5.238
- C-H: O=C(Nc1ccco1)c1[c]c(N=Cc2ccccc2)co1 + [H], 5.237
- C-N: [NH]C(=O)c1cc(N=Cc2ccccc2)co1 + [c]1ccco1, 5.228
- C-H: O=C(Nc1c[c]co1)c1cc(N=Cc2ccccc2)co1 + [H], 5.195
- C-H: O=C(Nc1ccco1)c1cc(N=Cc2[c]cccc2)co1 + [H], 4.963
- C-H: O=C(Nc1ccco1)c1cc(N=Cc2cc[c]cc2)co1 + [H], 4.895
- C-H: O=C(Nc1ccco1)c1cc(N=Cc2c[c]ccc2)co1 + [H], 4.887
- C-C: O=[C]Nc1ccco1 + [c]1cc(N=Cc2ccccc2)co1, 4.822
- C-C: [CH]=Nc1coc(C(=O)Nc2ccco2)c1 + [c]1ccccc1, 4.691
- C-N: O=C(Nc1ccco1)c1c[c]co1 + [N]=Cc1ccccc1, 4.307
- C-H: O=C(Nc1ccco1)c1cc(N=[C]c2ccccc2)co1 + [H], 4.300
- N-H: O=C([N]c1ccco1)c1cc(N=Cc2ccccc2)co1 + [H], 3.809
- C-N: O=[C]c1cc(N=Cc2ccccc2)co1 + [NH]c1ccco1, 3.237